# Calculated bond strengths (isolated molecules, 298.15 K, some bonds left out, machine-learned potential, ±2 kJ/mol)

## COC(CCN)(OC)c1ccco1

{"bond": "C-O", "radicals_formed": "[CH3] + COC([O])(CCN)c1ccco1", "bond_dissociation_enthalpy_kj_per_mol": 350}
{"bond": "C-O", "radicals_formed": "C[O] + CO[C](CCN)c1ccco1", "bond_dissociation_enthalpy_kj_per_mol": 317}
{"bond": "C-C", "radicals_formed": "CO[C](OC)c1ccco1 + [CH2]CN", "bond_dissociation_enthalpy_kj_per_mol": 332}
{"bond": "C-C", "radicals_formed": "[CH2]C(OC)(OC)c1ccco1 + [CH2]N", "bond_dissociation_enthalpy_kj_per_mol": 346}
{"bond": "C-N", "radicals_formed": "[CH2]CC(OC)(OC)c1ccco1 + [NH2]", "bond_dissociation_enthalpy_kj_per_mol": 351}
{"bond": "C-C", "radicals_formed": "CO[C](CCN)OC + [c]1ccco1", "bond_dissociation_enthalpy_kj_per_mol": 444}
{"bond": "C-H", "radicals_formed": "[CH2]OC(CCN)(OC)c1ccco1 + [H]", "bond_dissociation_enthalpy_kj_per_mol": 400}
{"bond": "C-H", "radicals_formed": "COC([CH]CN)(OC)c1ccco1 + [H]", "bond_dissociation_enthalpy_kj_per_mol": 410}
{"bond": "C-H", "radicals_formed": "COC(C[CH]N)(OC)c1ccco1 + [H]", "bond_dissociation_enthalpy_kj_per_mol": 380}
{"bond": "N-H", "radicals_formed": "COC(CC[NH])(OC)c1ccco1 + [H]", "bond_dissociation_enthalpy_kj_per_mol": 415}
{"bond": "C-H", "radicals_formed": "COC(CCN)(OC)c1[c]cco1 + [H]", "bond_dissociation_enthalpy_kj_per_mol": 496}
{"bond": "C-H", "radicals_formed": "COC(CCN)(OC)c1c[c]co1 + [H]", "bond_dissociation_enthalpy_kj_per_mol": 495}
{"bond": "C-H", "radicals_formed": "COC(CCN)(OC)c1cc[c]o1 + [H]", "bond_dissociation_enthalpy_kj_per_mol": 496}

## COC(CCO)(OC)C(N)=O

{"bond": "C-O", "radicals_formed": "[CH3] + COC([O])(CCO)C(N)=O", "bond_dissociation_enthalpy_kj_per_mol": 335}
{"bond": "C-O", "radicals_formed": "C[O] + CO[C](CCO)C(N)=O", "bond_dissociation_enthalpy_kj_per_mol": 333}
{"bond": "C-C", "radicals_formed": "CO[C](OC)C(N)=O + [CH2]CO", "bond_dissociation_enthalpy_kj_per_mol": 346}
{"bond": "C-C", "radicals_formed": "[CH2]C(OC)(OC)C(N)=O + [CH2]O", "bond_dissociation_enthalpy_kj_per_mol": 372}
{"bond": "C-O", "radicals_formed": "[CH2]CC(OC)(OC)C(N)=O + [OH]", "bond_dissociation_enthalpy_kj_per_mol": 395}
{"bond": "C-C", "radicals_formed": "CO[C](CCO)OC + N[C]=O", "bond_dissociation_enthalpy_kj_per_mol": 348}
{"bond": "C-N", "radicals_formed": "COC([C]=O)(CCO)OC + [NH2]", "bond_dissociation_enthalpy_kj_per_mol": 426}
{"bond": "C-H", "radicals_formed": "[CH2]OC(CCO)(OC)C(N)=O + [H]", "bond_dissociation_enthalpy_kj_per_mol": 409}
{"bond": "C-H", "radicals_formed": "COC([CH]CO)(OC)C(N)=O + [H]", "bond_dissociation_enthalpy_kj_per_mol": 411}
{"bond": "C-H", "radicals_formed": "COC(C[CH]O)(OC)C(N)=O + [H]", "bond_dissociation_enthalpy_kj_per_mol": 394}
{"bond": "O-H", "radicals_formed": "COC(CC[O])(OC)C(N)=O + [H]", "bond_dissociation_enthalpy_kj_per_mol": 442}
{"bond": "N-H", "radicals_formed": "COC(CCO)(OC)C([NH])=O + [H]", "bond_dissociation_enthalpy_kj_per_mol": 482}

## COC(CCO)(OC)c1ccc(N)cc1

{"bond": "C-O", "radicals_formed": "[CH3] + COC([O])(CCO)c1ccc(N)cc1", "bond_dissociation_enthalpy_kj_per_mol": 347}
{"bond": "C-O", "radicals_formed": "C[O] + CO[C](CCO)c1ccc(N)cc1", "bond_dissociation_enthalpy_kj_per_mol": 339}
{"bond": "C-C", "radicals_formed": "CO[C](OC)c1ccc(N)cc1 + [CH2]CO", "bond_dissociation_enthalpy_kj_per_mol": 343}
{"bond": "C-C", "radicals_formed": "[CH2]C(OC)(OC)c1ccc(N)cc1 + [CH2]O", "bond_dissociation_enthalpy_kj_per_mol": 374}
{"bond": "C-O", "radicals_formed": "[CH2]CC(OC)(OC)c1ccc(N)cc1 + [OH]", "bond_dissociation_enthalpy_kj_per_mol": 399}
{"bond": "C-C", "radicals_formed": "CO[C](CCO)OC + Nc1cc[c]cc1", "bond_dissociation_enthalpy_kj_per_mol": 425}
{"bond": "C-N", "radicals_formed": "COC(CCO)(OC)c1cc[c]cc1 + [NH2]", "bond_dissociation_enthalpy_kj_per_mol": 438}
{"bond": "C-H", "radicals_formed": "[CH2]OC(CCO)(OC)c1ccc(N)cc1 + [H]", "bond_dissociation_enthalpy_kj_per_mol": 406}
{"bond": "C-H", "radicals_formed": "COC([CH]CO)(OC)c1ccc(N)cc1 + [H]", "bond_dissociation_enthalpy_kj_per_mol": 420}
{"bond": "C-H", "radicals_formed": "COC(C[CH]O)(OC)c1ccc(N)cc1 + [H]", "bond_dissociation_enthalpy_kj_per_mol": 394}
{"bond": "O-H", "radicals_formed": "COC(CC[O])(OC)c1ccc(N)cc1 + [H]", "bond_dissociation_enthalpy_kj_per_mol": 445}
{"bond": "C-H", "radicals_formed": "COC(CCO)(OC)c1[c]cc(N)cc1 + [H]", "bond_dissociation_enthalpy_kj_per_mol": 471}
{"bond": "C-H", "radicals_formed": "COC(CCO)(OC)c1c[c]c(N)cc1 + [H]", "bond_dissociation_enthalpy_kj_per_mol": 474}
{"bond": "N-H", "radicals_formed": "COC(CCO)(OC)c1ccc([NH])cc1 + [H]", "bond_dissociation_enthalpy_kj_per_mol": 382}

## COC(CCO)OC

{"bond": "C-O", "radicals_formed": "[CH3] + COC([O])CCO", "bond_dissociation_enthalpy_kj_per_mol": 345}
{"bond": "C-O", "radicals_formed": "C[O] + CO[CH]CCO", "bond_dissociation_enthalpy_kj_per_mol": 373}
{"bond": "C-C", "radicals_formed": "CO[CH]OC + [CH2]CO", "bond_dissociation_enthalpy_kj_per_mol": 379}
{"bond": "C-C", "radicals_formed": "[CH2]C(OC)OC + [CH2]O", "bond_dissociation_enthalpy_kj_per_mol": 373}
{"bond": "C-O", "radicals_formed": "[CH2]CC(OC)OC + [OH]", "bond_dissociation_enthalpy_kj_per_mol": 399}
{"bond": "C-H", "radicals_formed": "[CH2]OC(CCO)OC + [H]", "bond_dissociation_enthalpy_kj_per_mol": 409}
{"bond": "C-H", "radicals_formed": "CO[C](CCO)OC + [H]", "bond_dissociation_enthalpy_kj_per_mol": 403}
{"bond": "C-H", "radicals_formed": "COC([CH]CO)OC + [H]", "bond_dissociation_enthalpy_kj_per_mol": 425}
{"bond": "C-H", "radicals_formed": "COC(C[CH]O)OC + [H]", "bond_dissociation_enthalpy_kj_per_mol": 392}
{"bond": "O-H", "radicals_formed": "COC(CC[O])OC + [H]", "bond_dissociation_enthalpy_kj_per_mol": 446}

## COC(CCc1ccccc1)(OC)SC

{"bond": "C-O", "radicals_formed": "C[O] + CO[C](CCc1ccccc1)SC", "bond_dissociation_enthalpy_kj_per_mol": 352}
{"bond": "C-C", "radicals_formed": "CO[C](OC)SC + [CH2]Cc1ccccc1", "bond_dissociation_enthalpy_kj_per_mol": 360}
{"bond": "C-C", "radicals_formed": "[CH2]C(OC)(OC)SC + [CH2]c1ccccc1", "bond_dissociation_enthalpy_kj_per_mol": 333}
{"bond": "C-C", "radicals_formed": "[CH2]CC(OC)(OC)SC + [c]1ccccc1", "bond_dissociation_enthalpy_kj_per_mol": 430}
{"bond": "C-S", "radicals_formed": "CO[C](CCc1ccccc1)OC + C[S]", "bond_dissociation_enthalpy_kj_per_mol": 292}
{"bond": "C-S", "radicals_formed": "COC([S])(CCc1ccccc1)OC + [CH3]", "bond_dissociation_enthalpy_kj_per_mol": 318}
{"bond": "C-H", "radicals_formed": "[CH2]OC(CCc1ccccc1)(OC)SC + [H]", "bond_dissociation_enthalpy_kj_per_mol": 407}
{"bond": "C-H", "radicals_formed": "COC([CH]Cc1ccccc1)(OC)SC + [H]", "bond_dissociation_enthalpy_kj_per_mol": 412}
{"bond": "C-H", "radicals_formed": "COC(C[CH]c1ccccc1)(OC)SC + [H]", "bond_dissociation_enthalpy_kj_per_mol": 375}
{"bond": "C-H", "radicals_formed": "COC(CCc1[c]cccc1)(OC)SC + [H]", "bond_dissociation_enthalpy_kj_per_mol": 470}
{"bond": "C-H", "radicals_formed": "COC(CCc1c[c]ccc1)(OC)SC + [H]", "bond_dissociation_enthalpy_kj_per_mol": 471}
{"bond": "C-H", "radicals_formed": "COC(CCc1cc[c]cc1)(OC)SC + [H]", "bond_dissociation_enthalpy_kj_per_mol": 472}
{"bond": "C-H", "radicals_formed": "[CH2]SC(CCc1ccccc1)(OC)OC + [H]", "bond_dissociation_enthalpy_kj_per_mol": 392}

## COC(CF)(CF)OC

{"bond": "C-O", "radicals_formed": "[CH3] + COC([O])(CF)CF", "bond_dissociation_enthalpy_kj_per_mol": 348}
{"bond": "C-O", "radicals_formed": "C[O] + CO[C](CF)CF", "bond_dissociation_enthalpy_kj_per_mol": 358}
{"bond": "C-C", "radicals_formed": "CO[C](CF)OC + [CH2]F", "bond_dissociation_enthalpy_kj_per_mol": 359}
{"bond": "C-F", "radicals_formed": "[CH2]C(CF)(OC)OC + [F]", "bond_dissociation_enthalpy_kj_per_mol": 463}
{"bond": "C-H", "radicals_formed": "[CH2]OC(CF)(CF)OC + [H]", "bond_dissociation_enthalpy_kj_per_mol": 397}
{"bond": "C-H", "radicals_formed": "COC([CH]F)(CF)OC + [H]", "bond_dissociation_enthalpy_kj_per_mol": 420}

## COC(CF)(Cc1ccc(C)cc1)OC

{"bond": "C-O", "radicals_formed": "[CH3] + COC([O])(CF)Cc1ccc(C)cc1", "bond_dissociation_enthalpy_kj_per_mol": 345}
{"bond": "C-O", "radicals_formed": "C[O] + CO[C](CF)Cc1ccc(C)cc1", "bond_dissociation_enthalpy_kj_per_mol": 371}
{"bond": "C-C", "radicals_formed": "CO[C](Cc1ccc(C)cc1)OC + [CH2]F", "bond_dissociation_enthalpy_kj_per_mol": 370}
{"bond": "C-F", "radicals_formed": "[CH2]C(Cc1ccc(C)cc1)(OC)OC + [F]", "bond_dissociation_enthalpy_kj_per_mol": 471}
{"bond": "C-C", "radicals_formed": "CO[C](CF)OC + [CH2]c1ccc(C)cc1", "bond_dissociation_enthalpy_kj_per_mol": 315}
{"bond": "C-C", "radicals_formed": "[CH2]C(CF)(OC)OC + Cc1cc[c]cc1", "bond_dissociation_enthalpy_kj_per_mol": 438}
{"bond": "C-C", "radicals_formed": "COC(CF)(Cc1cc[c]cc1)OC + [CH3]", "bond_dissociation_enthalpy_kj_per_mol": 432}
{"bond": "C-H", "radicals_formed": "[CH2]OC(CF)(Cc1ccc(C)cc1)OC + [H]", "bond_dissociation_enthalpy_kj_per_mol": 401}
{"bond": "C-H", "radicals_formed": "COC([CH]F)(Cc1ccc(C)cc1)OC + [H]", "bond_dissociation_enthalpy_kj_per_mol": 422}
{"bond": "C-H", "radicals_formed": "COC([CH]c1ccc(C)cc1)(CF)OC + [H]", "bond_dissociation_enthalpy_kj_per_mol": 383}
{"bond": "C-H", "radicals_formed": "COC(CF)(Cc1[c]cc(C)cc1)OC + [H]", "bond_dissociation_enthalpy_kj_per_mol": 467}
{"bond": "C-H", "radicals_formed": "COC(CF)(Cc1c[c]c(C)cc1)OC + [H]", "bond_dissociation_enthalpy_kj_per_mol": 470}
{"bond": "C-H", "radicals_formed": "[CH2]c1ccc(CC(CF)(OC)OC)cc1 + [H]", "bond_dissociation_enthalpy_kj_per_mol": 376}

## COC(CN(C)C)OC

{"bond": "C-O", "radicals_formed": "C[O] + CO[CH]CN(C)C", "bond_dissociation_enthalpy_kj_per_mol": 366}
{"bond": "C-C", "radicals_formed": "CO[CH]OC + [CH2]N(C)C", "bond_dissociation_enthalpy_kj_per_mol": 329}
{"bond": "C-N", "radicals_formed": "[CH2]C(OC)OC + C[N]C", "bond_dissociation_enthalpy_kj_per_mol": 329}
{"bond": "C-N", "radicals_formed": "C[N]CC(OC)OC + [CH3]", "bond_dissociation_enthalpy_kj_per_mol": 325}
{"bond": "C-H", "radicals_formed": "[CH2]OC(CN(C)C)OC + [H]", "bond_dissociation_enthalpy_kj_per_mol": 406}
{"bond": "C-H", "radicals_formed": "CO[C](CN(C)C)OC + [H]", "bond_dissociation_enthalpy_kj_per_mol": 396}
{"bond": "C-H", "radicals_formed": "COC([CH]N(C)C)OC + [H]", "bond_dissociation_enthalpy_kj_per_mol": 380}
{"bond": "C-H", "radicals_formed": "[CH2]N(C)CC(OC)OC + [H]", "bond_dissociation_enthalpy_kj_per_mol": 385}